Heats of reaction (calculated, gas phase, 298.15 K, machine-learned potential, ±3 kJ/mol)

reaction	type	reaction enthalpy (kJ/mol)
CC(=O)c1cccc(CCN)c1 + CN ⇌ CN=C(C)c1cccc(CCN)c1 + O	imine formation with methylamine	2
CC(=O)c1cccc(CCN)c1 + NO ⇌ CC(=NO)c1cccc(CCN)c1 + O	oxime formation	-41
CC(=O)c1cccc(CCN)c1 + [H][H] ⇌ CC(O)c1cccc(CCN)c1	hydrogenation of the C=O bond	-50
CC(=O)c1cccc(CCN)c1 + C ⇌ CC(=O)c1cccc(C)c1 + CCN	exchange of groups with methane	15
CC(=O)c1cccc(CCN)c1 + O ⇌ CC(O)(O)c1cccc(CCN)c1	hydration of the carbonyl group	-12
CC(=O)c1cccc(CCN)c1 + ClCl ⇌ CC(=O)c1ccc(Cl)c(CCN)c1 + Cl	chlorination of the aromatic ring	-125
CC(=O)c1cccc(CCN)c1 + C#N ⇌ CC(O)(C#N)c1cccc(CCN)c1	addition of hydrogen cyanide to the carbonyl group	-34
CC(=O)c1cccc(CCN)c1 + ClCl ⇌ CC(=O)c1cccc(C(Cl)CN)c1 + Cl	chlorination of a saturated carbon	-125